# Geometry (calculated, gas phase, Å, at the energy minimum)

## FC(F)(F)/N=C/C=C\CCl, C5H5ClF3N

15
FC(F)(F)/N=C/C=C\CCl
H 1.2502 -1.8006 -0.0895
H 1.9782 -0.7636 -2.1190
C 1.2057 -0.2794 -1.5351
N -0.5064 -0.9835 1.5582
F -1.9534 0.7801 2.0642
H -0.1313 1.4245 -1.5418
F -0.9375 -0.2682 3.6397
C 0.8115 -0.8600 -0.3924
C -0.1825 -0.3167 0.5183
C -1.4694 -0.4192 2.4310
F -2.5100 -1.2408 2.5319
H -0.6245 0.6536 0.3059
H 0.3806 0.8608 -3.1366
Cl 1.9995 2.2173 -2.1309
C 0.6893 0.9955 -2.1038

Rotational constants (GHz): 2.687, 0.384, 0.366

## FC(F)(F)/N=C\C=C/CCl, C5H5ClF3N

15
FC(F)(F)/N=C\C=C/CCl
C 1.0137 -1.2550 -0.0269
F -2.1490 3.1074 -1.2506
Cl 0.5939 -3.3306 1.6158
H 1.5201 -1.8501 -0.7767
C -0.5268 0.6148 0.4588
H -0.4957 0.3694 1.5147
N -1.2599 1.6263 0.1781
C -1.3746 2.0351 -1.1753
F -0.1924 2.3612 -1.7196
F -1.9259 1.0909 -1.9516
H 0.7980 -1.0460 2.1220
H 2.3228 -1.7546 1.5781
C 0.2415 -0.2382 -0.4422
C 1.2574 -1.6839 1.3777
H 0.1768 -0.0468 -1.5023

Rotational constants (GHz): 3.479, 0.387, 0.383

## O=C(O)CC(=O)CCc1ccccc1, C11H12O3

26
O=C(O)CC(=O)CCc1ccccc1
C -0.5133 1.6167 -0.8376
H 0.3905 1.6552 2.3523
O -2.6664 -0.3569 0.9471
C 1.3279 1.2431 -2.3474
C -1.6139 -0.8963 1.1939
C 0.2802 1.2554 0.2507
H 0.5610 -1.5438 -1.8572
C -1.2836 -2.2735 0.6270
C 0.0055 1.6132 -2.1282
H -1.5474 1.8876 -0.6710
H -0.6238 1.8949 -2.9606
H -0.9719 -0.2516 3.0976
H 1.7342 1.2448 -3.3493
H 0.3464 -0.8300 2.0782
C 1.6066 0.8871 0.0201
C -0.0277 -2.1909 -0.2036
H 3.1605 0.5974 -1.4285
O -0.2894 -1.7172 -1.4303
O 1.0788 -2.4594 0.1858
C 2.1294 0.8799 -1.2680
H -1.2319 1.7585 1.6738
C -0.2982 1.1990 1.6407
H -2.1260 -2.6075 0.0292
H 2.2331 0.5959 0.8539
C -0.5720 -0.2433 2.0810
H -1.0885 -2.9584 1.4505

Rotational constants (GHz): 0.975, 0.644, 0.537

## COC(=O)C/C=C\c1cccc(C(C)C)c1, C14H18O2

34
COC(=O)C/C=C\c1cccc(C(C)C)c1
H 3.7419 0.2306 1.0057
H 1.0658 -0.3204 -3.8812
C -0.9663 0.2709 -0.3364
H -4.5481 -1.1334 -0.4731
H -1.9419 2.6176 2.0304
H 1.9009 -2.0375 -2.3190
O 2.3734 0.8718 -1.1163
C 0.5759 -0.4701 -2.9272
C 1.3671 -1.1934 -1.8824
C 0.2489 -0.0397 2.4278
H 4.8045 0.3166 -0.4074
O 3.2840 -1.0922 -0.5286
H 0.0234 0.7097 -0.3215
C -0.9774 2.1395 2.1965
H -1.1752 0.3829 -3.6593
H -3.5718 -0.4514 1.6903
C -0.6872 -0.0496 -2.7935
C -1.1042 0.6169 2.1592
H 0.1751 -1.1262 2.3909
H 0.6244 0.2474 3.4103
C -1.4918 -0.1400 -1.5617
C 4.2420 -0.3535 0.2371
H -1.7942 0.3113 2.9499
H -0.5888 2.4699 3.1602
H 4.8938 -1.0955 0.6833
C -2.8003 -0.6313 -1.6054
C -3.5405 -0.7428 -0.4373
C -2.9895 -0.3569 0.7824
H 0.9848 0.2763 1.6863
C -1.6980 0.1596 0.8468
H -3.2253 -0.9384 -2.5518
H 0.7098 -1.6000 -1.1110
C 2.3773 -0.3315 -1.1643
H -0.2926 2.4828 1.4200

Rotational constants (GHz): 0.678, 0.391, 0.279

## Cl[C@@H]1C=C1[C@@H]1CO1, C5H5ClO

12
Cl[C@@H]1C=C1[C@@H]1CO1
C -0.1115 0.6782 0.1964
C -0.2326 1.5309 1.1747
C -0.2960 -1.4083 -1.1903
H -1.4625 0.4430 -1.4837
C 0.9184 0.6161 1.2426
H 0.2672 -1.9210 -0.4214
H -0.9785 -2.0037 -1.7816
Cl 0.8935 -0.7537 2.4101
O 0.4300 -0.4204 -1.9132
H 1.9437 0.9214 1.0913
C -0.5874 0.0194 -1.0087
H -0.7843 2.2980 1.6837

Rotational constants (GHz): 4.128, 1.450, 1.184

## Cl[C@@H]1C=C1[C@H]1CO1, C5H5ClO

12
Cl[C@@H]1C=C1[C@H]1CO1
C 0.8488 -0.5204 -0.4830
O 1.5457 0.2904 -1.4251
C 0.3894 -0.4113 -1.8735
H -0.3260 2.3630 1.1451
Cl -2.4915 -0.4612 1.3892
H 0.5819 -1.2306 -2.5529
C 0.1316 0.1874 0.5682
H -0.4710 0.2097 -2.0840
H 1.3686 -1.4219 -0.1834
C -0.2846 1.2912 1.1206
H -0.5009 -0.3364 2.6747
C -0.7921 0.0401 1.7042

Rotational constants (GHz): 5.268, 1.195, 1.059